Geometry (computed, gas phase, Å, at the energy minimum):

27
C10H11NO5
C 0.540 2.136 -0.845
H -2.237 -0.171 3.417
H 0.334 3.014 -0.247
C -1.497 -0.750 2.865
C -0.155 0.003 -1.727
H -0.457 -2.898 1.714
O -1.578 0.854 1.161
H 2.515 2.790 -1.434
C -1.701 -0.468 1.387
C 1.758 2.025 -1.500
N 3.278 0.762 -2.961
C -0.421 1.131 -0.952
C -1.722 1.263 -0.214
H -0.506 -0.373 3.143
H -0.896 -0.780 -1.795
H -2.501 0.667 -0.682
O 3.466 -0.249 -3.620
O 4.081 1.675 -2.839
O -1.664 -2.089 3.199
O -1.938 -1.282 0.537
H 1.286 -0.987 -2.998
C 1.991 0.890 -2.262
H 0.355 -2.545 3.264
C 1.058 -0.125 -2.392
H -2.033 2.302 -0.157
H -0.785 -3.903 3.140
C -0.571 -2.895 2.798
SMILES: COCC(=O)OCc1ccc([N+](=O)[O-])cc1

22
C8H10O4
C 0.542 -0.165 1.328
H -2.104 -0.592 -3.594
O -2.320 1.423 -1.031
H 2.063 1.267 0.934
H 4.196 -1.536 0.612
C -1.945 0.254 -0.434
C 1.877 0.473 1.668
C -2.108 -0.124 -2.626
C 3.362 -0.862 0.451
H -2.425 1.002 1.491
H -2.704 1.999 -2.977
C -1.801 -0.723 -1.364
H 2.570 -1.386 -0.084
O 2.926 -0.439 1.730
H -1.496 -1.735 -1.164
O 0.363 -1.321 1.053
H 3.699 -0.005 -0.141
C -1.747 0.291 1.031
H -1.891 -0.699 1.452
H 1.782 0.944 2.645
O -0.427 0.765 1.383
C -2.412 1.170 -2.361
SMILES: COCC(=O)OCc1ccco1

31
C12H16O3
C -1.626 -0.568 1.459
H -2.419 -2.960 -0.201
C 2.594 2.096 -1.868
H -3.504 -1.128 0.677
H 0.734 -0.621 -1.054
H 1.146 -1.269 1.245
O -1.416 -1.594 2.055
H 2.871 2.697 -2.723
C -2.775 -0.338 0.517
H -1.644 0.554 -1.084
O -1.486 -1.433 -1.262
H -1.557 -3.405 -1.685
C 1.880 0.535 0.345
H -3.240 0.623 0.735
C 3.084 2.411 -0.604
C -2.280 -0.316 -0.929
C 1.467 -0.272 1.545
C 0.344 0.386 2.332
C 2.728 1.634 0.492
H 1.369 0.748 -3.004
C -2.195 -2.656 -1.225
H 3.117 1.880 1.473
H 3.745 3.256 -0.474
H 0.606 1.405 2.605
H 0.105 -0.191 3.222
C 1.397 0.226 -0.925
H -3.141 -0.251 -1.602
H 2.313 -0.391 2.226
C 1.751 1.001 -2.025
O -0.842 0.521 1.530
H -3.127 -2.581 -1.794
SMILES: COCCC(=O)OCCc1ccccc1

26
C7H15NO3
C 0.936 -0.340 0.164
H -0.480 -1.856 0.681
N -0.675 2.744 0.974
O 0.136 -2.402 -1.751
H -1.113 1.712 2.786
H 1.299 2.151 0.886
H 2.026 -2.506 -0.932
O 1.918 0.005 -0.446
O 0.045 0.514 0.677
H -1.434 3.456 2.775
H 0.875 -3.736 -0.362
H 0.403 2.062 -0.649
H -0.147 -2.820 -3.707
C 0.982 -2.687 -0.659
C 0.338 1.930 0.428
C -1.973 2.555 0.348
C 0.584 -1.775 0.475
H 1.557 -2.801 -3.201
H 0.231 2.870 2.847
H 0.513 -4.172 -2.762
C 0.542 -3.088 -2.912
H -2.424 1.587 0.593
H -2.645 3.345 0.678
H 1.126 -2.053 1.381
C -0.754 2.682 2.423
H -1.867 2.623 -0.734
SMILES: COCCC(=O)OCN(C)C

24
C7H12O5
C -1.679 -0.431 -0.793
O 1.687 0.634 1.688
H -1.756 1.514 -1.654
H -3.164 -1.185 1.228
C 1.972 1.622 -0.439
C -3.513 -1.437 0.231
H 2.568 1.608 -1.349
O 0.576 1.581 -0.776
C -1.244 0.572 -1.836
C 0.250 0.741 -1.765
O -3.013 -0.489 -0.722
H -4.593 -1.366 0.171
H -3.178 -2.438 -0.024
H 1.123 -1.341 1.916
C 2.322 0.455 0.445
H 2.108 2.559 0.092
H 3.411 0.408 0.569
O 1.036 0.173 -2.477
H 1.991 -0.474 -0.028
H 1.186 -0.338 3.384
H -1.523 0.198 -2.818
O -0.936 -1.100 -0.123
H 2.694 -0.909 2.640
C 1.676 -0.558 2.440
SMILES: COCCOC(=O)CC(=O)OC

30
C9H18O3
H 2.779 0.203 2.818
C -1.965 -1.269 -2.465
H -2.080 -2.318 -2.186
H -1.883 1.421 -1.940
C -1.064 -0.536 -1.474
H 0.999 -0.668 -0.794
H -0.272 1.474 -1.224
H 2.416 -1.094 1.662
H 0.309 0.678 2.995
H 0.734 -1.221 -2.449
H -0.473 0.965 -2.904
H 2.881 2.357 1.998
C -0.914 0.920 -1.908
H -1.536 -1.231 -3.467
H -2.956 -0.815 -2.504
H -2.721 -0.141 -0.147
H 2.200 2.691 0.392
H 1.110 2.373 1.749
H -1.882 -1.674 0.168
H 0.737 -0.984 3.459
C -1.746 -0.625 -0.092
H 0.233 -2.235 -1.091
O -1.040 1.229 1.269
C 0.309 -1.205 -1.444
C 0.703 -0.270 2.638
C -0.974 0.054 1.004
O 2.127 0.750 0.933
C 2.085 -0.125 2.034
C 2.071 2.115 1.303
O -0.189 -0.822 1.665
SMILES: COCCOC(=O)CC(C)(C)C